Conformers of C[C@@H]1C[C@@H](C(F)(F)F)C[C@@](Cl)(OC(F)(F)F)[C@@H]1Sc1c[nH]nn1 (calculated, gas phase, atoms numbered as in the SMILES, hydrogens last, from a machine-learned potential, ±0.4 kJ/mol)

{"conformer": "1", "shape": "C3-C4-C5-F6 -59°; C9-C10-O12-C13 -40°; C10-O12-C13-F14 76°; C10-C17-S18-C19 86°; C17-S18-C19-C20 -132°; C1 on C2 axial; C5 on C4 equatorial; Cl11 on C10 axial; O12 on C10 equatorial; S18 on C17 equatorial", "energy_above_the_lowest_kj_per_mol": 0.0}
{"conformer": "2", "shape": "C3-C4-C5-F6 61°; C9-C10-O12-C13 -42°; C10-O12-C13-F14 -45°; C10-C17-S18-C19 140°; C17-S18-C19-C20 -162°; C1 on C2 axial; C5 on C4 equatorial; Cl11 on C10 axial; O12 on C10 equatorial; S18 on C17 equatorial", "energy_above_the_lowest_kj_per_mol": 4.4}
{"conformer": "3", "shape": "C3-C4-C5-F6 61°; C9-C10-O12-C13 35°; C10-O12-C13-F14 -73°; C10-C17-S18-C19 90°; C17-S18-C19-C20 -121°; C1 on C2 axial; C5 on C4 equatorial; Cl11 on C10 axial; O12 on C10 equatorial; S18 on C17 equatorial", "energy_above_the_lowest_kj_per_mol": 5.7}
{"conformer": "4", "shape": "C3-C4-C5-F6 61°; C9-C10-O12-C13 -78°; C10-O12-C13-F14 42°; C10-C17-S18-C19 85°; C17-S18-C19-C20 83°; C1 on C2 axial; C5 on C4 equatorial; Cl11 on C10 axial; O12 on C10 equatorial; S18 on C17 equatorial", "energy_above_the_lowest_kj_per_mol": 14.3}
{"conformer": "5", "shape": "C3-C4-C5-F6 -59°; C9-C10-O12-C13 -42°; C10-O12-C13-F14 76°; C10-C17-S18-C19 84°; C17-S18-C19-C20 78°; C1 on C2 axial; C5 on C4 equatorial; Cl11 on C10 axial; O12 on C10 equatorial; S18 on C17 equatorial", "energy_above_the_lowest_kj_per_mol": 14.3}